## Conformers of CC(=O)CSC(=O)CCC(=O)O (calculated, gas phase, atoms numbered as in the SMILES, hydrogens last, ±0.004 eV)

conformer	shape	ΔE (eV)
1	C1-C2-C4-S5 -67°; C2-C4-S5-C6 97°; C4-S5-C6-O7 1°; S5-C6-C8-C9 151°; C6-C8-C9-C10 -63°	0.000
2	C1-C2-C4-S5 152°; C2-C4-S5-C6 -64°; C4-S5-C6-O7 -3°; S5-C6-C8-C9 162°; C6-C8-C9-C10 -67°	0.036
3	C1-C2-C4-S5 -149°; C2-C4-S5-C6 66°; C4-S5-C6-O7 1°; S5-C6-C8-C9 -173°; C6-C8-C9-C10 -71°	0.083
4	C1-C2-C4-S5 -171°; C2-C4-S5-C6 179°; C4-S5-C6-O7 1°; S5-C6-C8-C9 166°; C6-C8-C9-C10 -67°	0.109
5	C1-C2-C4-S5 -175°; C2-C4-S5-C6 179°; C4-S5-C6-O7 1°; S5-C6-C8-C9 -177°; C6-C8-C9-C10 -179°	0.150